Calculated enthalpies of isomers (isolated molecules, 298.15 K, ±0.008 eV)

**C15H24NP**

| isomer | relative enthalpy (eV) |
| --- | --- |
| C[C@@H]1CCCC[C@@H]1Nc1ccccc1P(C)C | 0.000 |
| C[C@@H]1CCCC[C@H]1Nc1ccccc1P(C)C | 0.044 |

**C5H8O3S**

| isomer | relative enthalpy (eV) |
| --- | --- |
| CC(=O)O/C=C\OCS | 0.000 |
| CC(=O)O/C=C/OCS | 0.040 |

**C5H9NO2**

| isomer | relative enthalpy (eV) |
| --- | --- |
| CC(=O)C/C(C)=N\O | 0.000 |
| CC(=O)C/C(C)=N/O | 0.010 |